Reaction enthalpies from bond strengths (computed, isolated molecules, 298.15 K, bond dissociation enthalpies in kJ/mol, ±2 kJ/mol)

CC(C)(O)CC(=O)O + Br (hydrogen bromide) → CC(C)(Br)CC(=O)O + O (water): ΔH -12 kJ/mol
  broken: C-O in CC(C)(O)CC(=O)O 409, Br-H in Br (hydrogen bromide) 365
  formed: C-Br in CC(C)(Br)CC(=O)O 290, O-H in O (water) 496